**Tautomers, calculated (gas phase, 298.15 K, ±0.009 to 0.02 eV)**

tautomer A,tautomer B,ΔH (A to B) (eV),ΔG (A to B) (eV)
NC=CC1CO1,N=CCC1CO1,0.029,0.000
NC=CCC(=O)O,NC=CC=C(O)O,0.794,0.822
NC=CCC(=O)O,N=CCCC(=O)O,-0.055,-0.065
NC=CCC(=O)O,N=CCC=C(O)O,0.877,0.894
NC=CCF,N=CCCF,-0.056,-0.052
NC=CCN,N=CCCN,-0.033,-0.034
NC=CN,N=CCN,0.046,0.028
NC=CO,N=CCO,-0.034,-0.025
NC=CO,NCC=O,-0.210,-0.232
NC=COC(F)(F)F,N=CCOC(F)(F)F,0.025,0.031
NC=Cc1ccc(C(F)(F)F)cc1,N=CCc1ccc(C(F)(F)F)cc1,0.086,0.062
NC=Cc1ccc(Cl)cc1,N=CCc1ccc(Cl)cc1,0.072,0.049
NC=Cc1ccc(N)cc1,N=CCc1ccc(N)cc1,0.040,0.028
NCC=CCC(=O)O,NCC=CC=C(O)O,0.937,0.851
NCC=C[N+](=O)[O-],NCC=C=[N+]([O-])O,1.684,1.638